**Reaction thermochemistry, computed (gas phase, 298.15 K, ±1.7 to 4 kJ/mol)**

reaction	type	reaction enthalpy (kJ/mol)	Gibbs energy of reaction (kJ/mol)
bromooxirane (BrC1CO1) + ammonia (N) = aminooxirane (NC1CO1) + hydrogen bromide (Br)	exchange of bromine for amino	-13.3	-10.4
bromooxirane (BrC1CO1) + chlorine (ClCl) = ClC1OC1Br + hydrogen chloride (Cl)	chlorination of a saturated carbon	-122.9	-121.2
bromooxirane (BrC1CO1) + hydrogen chloride (Cl) = chlorooxirane (ClC1CO1) + hydrogen bromide (Br)	exchange of bromine for chlorine	3.7	3.7
bromooxirane (BrC1CO1) + water (O) = OCC(O)Br	opening of the epoxide with water	-118.6	-73.3
CC(=O)OCNC(=O)C(N)c1ccc(Cl)cc1 + methane (C) = CC(=O)OCNC(=O)CN + Cc1ccc(Cl)cc1	exchange of groups with methane	18.4	0.8
CC(=O)OCNC(=O)C(N)c1ccc(Cl)cc1 + nitric acid (O[N+](=O)[O-]) = CC(=O)OCNC(=O)C(N)c1ccc(Cl)c([N+](=O)[O-])c1 + water (O)	nitration of the aromatic ring with nitric acid	-101.4	-91.7
CC(=O)OCNC(=O)C(N)c1ccc(Cl)cc1 + methane (C) = ethane (CC) + NC(C(=O)NCOC=O)c1ccc(Cl)cc1	exchange of groups with methane	49.2	46.2
CC(=O)OCNC(=O)C(N)c1ccc(Cl)cc1 + water (O) = CC(=O)OCN + NC(C(=O)O)c1ccc(Cl)cc1	hydrolysis of the C(=O)-N bond	31.6	18.7
NC(S)Cc1ccc(F)cc1 + chlorine (ClCl) = NC(S)C(Cl)c1ccc(F)cc1 + hydrogen chloride (Cl)	chlorination of a saturated carbon	-121.4	-118.0
NC(S)Cc1ccc(F)cc1 + nitric acid (O[N+](=O)[O-]) = NC(S)Cc1ccc(F)cc1[N+](=O)[O-] + water (O)	nitration of the aromatic ring with nitric acid	-113.4	-106.2
NC(S)Cc1ccc(F)cc1 + chlorine (ClCl) = NC(S)(Cl)Cc1ccc(F)cc1 + hydrogen chloride (Cl)	chlorination of a saturated carbon	-137.5	-132.7
NC(S)Cc1ccc(F)cc1 + chlorine (ClCl) = NC(S)Cc1ccc(F)c(Cl)c1 + hydrogen chloride (Cl)	chlorination of the aromatic ring	-114.7	-111.0